Geometry, computed (gas phase, Å, at the energy minimum)

30
C13H15FS
H 0.83 1.19 -2.66
H 2.29 -1.59 2.40
H -2.34 -0.11 -0.13
H -1.60 0.87 -2.10
S -0.76 2.43 -0.62
H -0.70 0.95 4.08
C -0.33 0.39 3.23
C -0.60 -1.91 -2.21
H -1.82 -2.48 -0.60
H 1.24 0.14 -1.31
H 0.92 3.50 0.60
H 1.16 -1.31 -3.24
H 1.66 2.43 -0.60
H -1.96 0.89 1.94
C -0.82 0.76 -1.34
C 0.21 -0.87 -2.92
C -1.27 -1.67 -1.07
F 1.54 -0.26 4.48
H -0.31 -0.58 -3.84
C 0.65 -1.08 1.09
C -1.03 0.34 2.03
H -0.66 -2.89 -2.65
H 0.99 1.76 0.92
C 0.86 -0.30 3.33
C 0.87 2.51 0.15
C -0.55 -0.38 0.94
C 0.47 0.36 -2.05
C -1.30 -0.34 -0.37
H 1.02 -1.68 0.26
C 1.36 -1.05 2.28

Structure: CS[C@H]1CCC=C[C@H]1c1ccc(F)cc1

30
C13H15FS
C -2.88 0.31 -1.02
H -2.65 -1.65 1.07
H 0.83 1.10 2.45
H 1.82 -2.40 -0.52
H 2.64 2.06 -2.05
H -2.72 -1.58 -1.98
C -3.02 -1.18 -1.00
H 2.27 -1.02 0.51
C 1.22 1.31 1.46
H -1.16 0.35 1.55
H -3.59 0.87 -1.61
C -0.88 0.29 0.49
H 3.08 2.15 2.19
H 2.54 -2.68 1.08
S 0.26 -2.13 1.30
C 2.96 2.14 0.06
C 2.48 1.89 1.33
C 0.46 0.99 0.34
C 0.97 1.27 -0.92
C -0.78 -1.20 0.13
C 2.23 1.85 -1.08
C -2.17 -1.82 0.10
H 0.39 1.03 -1.80
C -1.94 0.97 -0.34
H -1.91 2.05 -0.38
H -0.32 -1.30 -0.85
H -4.06 -1.45 -0.88
H -2.10 -2.89 -0.05
F 4.17 2.70 -0.08
C 1.88 -2.03 0.50

Structure: CS[C@H]1CCC=C[C@@H]1c1ccc(F)cc1

30
C13H16S
H 2.33 -0.16 -1.49
H -4.47 0.01 0.71
C -1.79 -0.93 -1.13
H 1.00 1.24 0.84
C 1.41 -1.81 0.53
C -0.78 -0.83 -0.17
C 0.66 -1.09 -0.56
H 0.63 -1.74 -1.44
C 2.85 0.16 1.08
H 0.06 2.91 -0.65
C 2.39 -1.26 1.25
H -3.87 -0.71 -1.58
S 0.62 1.18 -2.25
H -0.38 -0.41 1.90
C -2.46 -0.15 1.44
C -1.14 -0.45 1.13
C -3.11 -0.63 -0.82
H 1.12 -2.84 0.72
H -1.24 1.69 -0.77
C -0.49 2.25 -1.32
H 2.98 0.62 2.07
H -0.99 2.87 -2.07
H 2.34 1.92 -0.08
C 1.43 0.18 -0.97
H -2.72 0.15 2.45
C 1.87 0.98 0.24
H 2.89 -1.86 2.00
C -3.45 -0.23 0.47
H 3.83 0.17 0.61
H -1.53 -1.23 -2.14

Structure: CS[C@H]1CCC=C[C@H]1c1ccccc1

30
C10H18OSi
H 0.63 -2.25 0.86
H 0.66 2.94 2.06
C -0.24 0.79 -0.52
H -2.26 -2.64 -1.19
C 0.79 2.20 1.28
H 1.92 -0.41 0.69
H -1.25 2.21 0.84
C 2.19 0.47 0.12
C -0.26 -1.78 1.29
C -0.28 1.80 0.59
O 2.00 -1.43 -1.95
H -1.99 -1.29 -2.29
H -0.86 1.18 -1.35
H 1.45 1.57 -1.57
H 0.67 -0.32 -2.95
H 3.19 0.29 -0.28
C -1.54 -1.86 -1.47
Si -1.18 -0.78 0.01
C 2.18 1.70 1.02
H -3.45 -1.07 0.95
H -0.90 -2.57 1.68
C -2.81 -0.21 0.73
H -3.35 0.44 0.04
H -2.67 0.34 1.66
H -0.65 -2.36 -1.85
C 1.21 0.64 -1.03
H 2.77 2.51 0.57
H 0.06 -1.15 2.13
C 1.31 -0.45 -2.05
H 2.67 1.47 1.97

Structure: C[Si](C)(C)[C@H]1C=CCC[C@H]1C=O

30
C10H18OSi
C 0.74 -2.18 -1.93
C 0.72 2.90 0.72
C 1.44 -0.86 -2.03
H -0.09 3.46 0.23
C 1.65 0.19 1.79
Si 0.21 1.14 1.04
H 2.50 0.18 1.11
C -0.91 -1.05 -0.41
H 0.85 -2.72 -2.87
C -2.38 -0.96 -0.12
O -3.06 0.03 -0.22
H -0.95 1.61 3.16
H -1.24 -2.92 -1.46
C -1.23 1.11 2.24
H 1.96 0.65 2.73
H -1.52 0.09 2.49
H -1.21 -1.49 -2.49
C 0.96 0.26 -1.48
H 2.36 -0.81 -2.60
H 1.49 1.19 -1.64
H -2.10 1.61 1.82
H 1.38 -0.84 2.00
H -2.85 -1.93 0.17
H 1.19 -2.80 -1.15
H 1.59 2.96 0.07
C -0.74 -1.96 -1.63
H -0.46 -1.58 0.45
H -1.00 0.99 -1.06
H 0.95 3.41 1.65
C -0.26 0.32 -0.61

Structure: C[Si](C)(C)[C@H]1C=CCC[C@@H]1C=O

31
C10H19FSi
C -0.93 2.53 0.67
H 0.79 -1.87 -1.72
H 0.94 1.86 -2.89
C -0.09 -2.20 -1.16
H 1.16 -3.43 1.61
C 1.33 -2.35 1.53
C 0.71 1.98 -1.83
H 2.44 0.32 0.66
C 1.81 1.41 -0.99
H 0.03 3.04 0.61
H -0.08 -3.29 -1.14
H -1.84 -2.99 1.50
H 2.29 -2.21 1.04
H -1.71 -1.50 2.45
C 0.23 0.34 0.64
C -1.69 -1.91 1.43
H -1.21 2.42 1.71
C 1.59 0.69 0.11
H 0.65 3.07 -1.67
H 2.83 1.62 -1.29
C -0.88 1.18 -0.02
H 0.23 0.55 1.72
H -1.85 0.70 0.13
H -1.45 1.91 -1.97
H -2.53 -1.49 0.88
C -0.64 1.33 -1.53
F -1.88 3.35 0.07
Si -0.06 -1.54 0.59
H -0.98 -1.88 -1.70
H 1.41 -1.96 2.55
H -0.66 0.34 -1.98

Structure: C[Si](C)(C)[C@H]1C=CCC[C@@H]1CF